**Geometry, computed (isolated molecules, Å, at the energy minimum)**

20
C6H12BN
C 0.0207 1.2919 0.4012
H 2.0679 1.9419 0.7217
H 0.1163 3.4529 0.1991
H -1.0894 -3.4596 0.4048
H -0.2794 -1.3385 1.4811
C -0.3980 2.6039 -0.2542
H 1.8481 1.0473 -0.7798
C -0.7737 -2.6133 -0.2041
C -0.8658 -1.2881 0.5613
H -1.9065 -1.1510 0.8879
C 1.5497 1.0963 0.2685
H -0.6976 -0.0182 -1.4557
H -1.4095 -2.5870 -1.0887
C 0.6003 -2.8576 -0.6469
H -0.1536 2.5940 -1.3172
H -1.4702 2.7774 -0.1629
N 1.6992 -3.0017 -0.9768
H 1.8978 0.1857 0.7570
H -0.2122 1.3204 1.4700
B -0.5440 0.0034 -0.2664
SMILES: CC(C)BCCC#N